## Calculated interaction energies (gas phase, molecules kept rigid in the shapes that they have in contact, zero with the same shapes far apart, ±0.1 kcal/mol)

### CO[SiH2][N+](=O)[O-] and C=C, Si···C

distance (Å),interaction energy (kcal/mol)
3.48,-1.8
3.68,-3.1
3.88,-3.4
4.08,-3.2
4.28,-2.9
4.58,-2.2
4.88,-1.7
5.38,-1.0
5.88,-0.6
6.88,-0.3
7.88,-0.1
9.88,0.0

### O=C[C@@H](O)S and CCO, H···O

distance (Å),interaction energy (kcal/mol)
1.39,-3.1
1.59,-8.6
1.79,-9.8
1.99,-9.2
2.19,-8.0
2.49,-6.0
2.79,-4.3
3.29,-2.5
3.79,-1.4
4.79,-0.5
5.79,-0.2
7.79,0.0